Heats of reaction, computed (isolated molecules, 298.15 K, from a machine-learned potential, ±0.03 eV)

reaction: type; reaction enthalpy (eV); ΔG (eV)
C=NC(=O)CCCO + methane (C) = C=NC(=O)CCC + methanol (CO): exchange of groups with methane; 0.328; 0.212
C=NC(=O)CCCO + chlorine (ClCl) = C=NC(=O)CCC(O)Cl + hydrogen chloride (Cl): chlorination of a saturated carbon; -1.526; -1.490
CC(C)c1cccc2ccc(C(F)(F)F)cc12 + methane (C) = Cc1ccc2cccc(C(C)C)c2c1 + fluoroform (FC(F)F): exchange of groups with methane; 0.250; 0.153
CC(C)c1cccc2ccc(C(F)(F)F)cc12 + chlorine (ClCl) = CC(C)c1ccc(Cl)c2ccc(C(F)(F)F)cc12 + hydrogen chloride (Cl): chlorination of the aromatic ring; -1.250; -1.227
C=CC([SiH3])OC(C)=N + water (O) = CC(=N)OC([SiH3])CCO: addition of water to the C=C bond; -0.388; 0.079
C=CC([SiH3])OC(C)=N + hydrogen ([H][H]) = C=CC([SiH3])OC(C)N: hydrogenation of the C=N bond; -0.575; -0.223